Bonds broken and formed (computed, gas phase, 298.15 K, bond dissociation enthalpies in kJ/mol, machine-learned potential, ±2 kJ/mol):

CCC(N)C(=O)OCO + hydrogen chloride (Cl) → CCC(N)Cl + O=COCO
Broken: C-C in CCC(N)C(=O)OCO 367.9, Cl-H in hydrogen chloride (Cl) 431.1
Formed: C-Cl in CCC(N)Cl 351.1, C-H in O=COCO 417.2
ΔH = 799.0 - 768.3 = 30.7 kJ/mol

C=CC(=O)OCC=O + chlorine (ClCl) → hydrogen chloride (Cl) + C=CC(=O)OC(Cl)C=O
Broken: H-C in C=CC(=O)OCC=O 368.2, Cl-Cl in chlorine (ClCl) 242.0
Formed: H-Cl in hydrogen chloride (Cl) 431.1, C-Cl in C=CC(=O)OC(Cl)C=O 288.8
ΔH = 610.2 - 719.9 = -109.7 kJ/mol

CC(=O)NCC(CN)c1ccc(F)cc1 + chlorine (ClCl) → CC(=O)NCC(Cl)CN + Fc1ccc(Cl)cc1
Broken: C-C in CC(=O)NCC(CN)c1ccc(F)cc1 438.3, Cl-Cl in chlorine (ClCl) 242.0
Formed: C-Cl in CC(=O)NCC(Cl)CN 372.6, C-Cl in Fc1ccc(Cl)cc1 405.7
ΔH = 680.3 - 778.3 = -98.0 kJ/mol